Computed conformers (isolated molecules, atoms numbered as in the SMILES, hydrogens last, machine-learned potential, ±0.1 kcal/mol)

N#CCNC(=O)OCC#N

| conformer | shape | relative energy (kcal/mol) |
| --- | --- | --- |
| 1 | C2-C3-N4-C5 -90°; C3-N4-C5-O6 -11°; N4-C5-O7-C8 175°; C5-O7-C8-C9 -80° | 0.00 |
| 2 | C2-C3-N4-C5 87°; C3-N4-C5-O6 12°; N4-C5-O7-C8 -179°; C5-O7-C8-C9 178° | 0.31 |
| 3 | C2-C3-N4-C5 -94°; C3-N4-C5-O6 -10°; N4-C5-O7-C8 -178°; C5-O7-C8-C9 83° | 0.51 |
| 4 | C2-C3-N4-C5 -73°; C3-N4-C5-O6 171°; N4-C5-O7-C8 -176°; C5-O7-C8-C9 84° | 1.50 |

15
N#CCNC(=O)OCC#N conformer 1, 0.00 kcal/mol
N -2.690 0.895 2.818
C -1.576 0.901 2.513
C -0.164 0.940 2.095
N -0.011 1.023 0.664
C 0.069 -0.121 -0.063
O 0.214 -1.230 0.380
O -0.019 0.171 -1.387
C 0.158 -0.956 -2.235
C 1.581 -1.283 -2.394
N 2.700 -1.530 -2.540
H 0.318 1.792 2.568
H 0.329 0.032 2.433
H -0.286 1.860 0.183
H -0.255 -0.672 -3.197
H -0.367 -1.821 -1.839

15
N#CCNC(=O)OCC#N conformer 2, 0.31 kcal/mol
N -1.582 3.567 -0.358
C -0.674 3.003 0.082
C 0.460 2.268 0.667
N 0.163 0.878 0.905
C 0.351 -0.019 -0.099
O 0.936 0.191 -1.131
O -0.190 -1.211 0.242
C 0.003 -2.210 -0.758
C -0.570 -3.452 -0.243
N -1.015 -4.447 0.138
H 1.303 2.321 -0.019
H 0.744 2.747 1.601
H -0.498 0.633 1.620
H -0.494 -1.924 -1.683
H 1.063 -2.344 -0.964

15
N#CCNC(=O)OCC#N conformer 3, 0.51 kcal/mol
N 0.469 3.690 0.825
C -0.296 2.917 0.433
C -1.286 1.931 -0.029
N -1.039 0.607 0.483
C -0.319 -0.275 -0.257
O 0.018 -0.127 -1.403
O -0.067 -1.387 0.482
C 0.726 -2.359 -0.188
C 2.155 -2.045 -0.074
N 3.282 -1.816 0.032
H -2.276 2.267 0.270
H -1.251 1.878 -1.114
H -1.094 0.439 1.472
H 0.453 -2.416 -1.239
H 0.525 -3.303 0.307

15
N#CCNC(=O)OCC#N conformer 4, 1.50 kcal/mol
N -1.291 -1.480 2.906
C -0.320 -1.190 2.352
C 0.915 -0.804 1.646
N 0.885 0.545 1.134
C 0.151 0.929 0.055
O -0.017 2.064 -0.301
O -0.355 -0.159 -0.584
C -1.058 0.149 -1.782
C -0.130 0.285 -2.911
N 0.602 0.370 -3.801
H 1.751 -0.891 2.336
H 1.081 -1.503 0.831
H 1.137 1.300 1.746
H -1.727 -0.686 -1.960
H -1.623 1.071 -1.666

CN[C@H](O)C(C)(C)c1ncco1

| conformer | shape | relative energy (kcal/mol) |
| --- | --- | --- |
| 1 | C1-N2-C3-O4 -67°; N2-C3-O4-H18 174°; N2-C3-C5-C6 -62°; C3-C5-C8-N9 -7°; hydrogen bond O4-H···N9 2.01 Å | 0.00 |
| 2 | C1-N2-C3-O4 58°; N2-C3-O4-H18 -89°; N2-C3-C5-C6 -49°; C3-C5-C8-N9 49°; hydrogen bond O4-H···N9 1.96 Å | 1.81 |
| 3 | C1-N2-C3-O4 -60°; N2-C3-O4-H18 -73°; N2-C3-C5-C6 -62°; C3-C5-C8-N9 56°; hydrogen bond O4-H···N9 2.03 Å | 1.95 |
| 4 | C1-N2-C3-O4 -79°; N2-C3-O4-H18 -37°; N2-C3-C5-C6 180°; C3-C5-C8-N9 101° | 2.22 |

C=C[C@H](CC(=O)O)OC(=O)CC(=O)O

| conformer | shape | relative energy (kcal/mol) |
| --- | --- | --- |
| 1 | C1-C2-C3-C4 -2°; C2-C3-C4-C5 176°; C3-C4-C5-O6 -13°; C4-C5-O7-H21 179°; C2-C3-O8-C9 -87°; hydrogen bond O14-H···O10 1.76 Å | 0.00 |
| 2 | C1-C2-C3-C4 -3°; C2-C3-C4-C5 176°; C3-C4-C5-O6 -20°; C4-C5-O7-H21 178°; C2-C3-O8-C9 -84° | 1.32 |
| 3 | C1-C2-C3-C4 131°; C2-C3-C4-C5 -66°; C3-C4-C5-O6 -85°; C4-C5-O7-H21 -177°; C2-C3-O8-C9 -159° | 1.61 |
| 4 | C1-C2-C3-C4 -6°; C2-C3-C4-C5 -76°; C3-C4-C5-O6 -70°; C4-C5-O7-H21 179°; C2-C3-O8-C9 -167°; hydrogen bond O14-H···O10 1.77 Å | 1.63 |
| 5 | C1-C2-C3-C4 -114°; C2-C3-C4-C5 60°; C3-C4-C5-O6 -126°; C4-C5-O7-H21 180°; C2-C3-O8-C9 -156° | 1.63 |

Cc1cc(/C=C/C2CCCCCCC2)sc1OC(F)(F)F

| conformer | shape | relative energy (kcal/mol) |
| --- | --- | --- |
| 1 | C3-C4-C5-C6 -179°; C5-C6-C7-C8 -129°; S15-C16-O17-C18 -91°; C16-O17-C18-F19 -58° | 0.00 |
| 2 | C3-C4-C5-C6 -177°; C5-C6-C7-C8 128°; S15-C16-O17-C18 -86°; C16-O17-C18-F19 65° | 0.03 |
| 3 | C3-C4-C5-C6 22°; C5-C6-C7-C8 -118°; S15-C16-O17-C18 -87°; C16-O17-C18-F19 -56° | 0.57 |
| 4 | C3-C4-C5-C6 20°; C5-C6-C7-C8 -125°; S15-C16-O17-C18 -90°; C16-O17-C18-F19 -59° | 1.05 |
| 5 | C3-C4-C5-C6 -2°; C5-C6-C7-C8 129°; S15-C16-O17-C18 91°; C16-O17-C18-F19 -62° | 1.43 |

COC(=O)C(=C=O)CCC#N

| conformer | shape | relative energy (kcal/mol) |
| --- | --- | --- |
| 1 | C1-O2-C3-O4 1°; O2-C3-C5-C6 3°; C3-C5-C8-C9 -71°; C5-C8-C9-C10 -64° | 0.00 |
| 2 | C1-O2-C3-O4 0°; O2-C3-C5-C6 0°; C3-C5-C8-C9 70°; C5-C8-C9-C10 -179° | 0.85 |
| 3 | C1-O2-C3-O4 -1°; O2-C3-C5-C6 177°; C3-C5-C8-C9 75°; C5-C8-C9-C10 63° | 2.33 |
| 4 | C1-O2-C3-O4 -1°; O2-C3-C5-C6 -179°; C3-C5-C8-C9 73°; C5-C8-C9-C10 -177° | 2.67 |
| 5 | C1-O2-C3-O4 0°; O2-C3-C5-C6 0°; C3-C5-C8-C9 179°; C5-C8-C9-C10 180° | 2.93 |

18
COC(=O)C(=C=O)CCC#N conformer 1, 0.00 kcal/mol
C -3.183 0.509 -0.097
O -1.918 0.581 0.572
C -0.851 0.497 -0.239
O -0.918 0.387 -1.441
C 0.412 0.551 0.491
C 0.375 0.618 1.817
O 0.362 0.693 2.966
C 1.711 0.464 -0.265
C 1.962 -0.941 -0.828
C 2.108 -1.919 0.249
N 2.220 -2.654 1.135
H -3.279 1.323 -0.810
H -3.927 0.594 0.686
H -3.279 -0.440 -0.617
H 1.667 1.162 -1.100
H 2.540 0.758 0.376
H 1.130 -1.233 -1.466
H 2.869 -0.950 -1.432

18
COC(=O)C(=C=O)CCC#N conformer 2, 0.85 kcal/mol
C 0.545 -1.408 -2.971
O 0.957 -0.477 -1.962
C 0.036 -0.243 -1.012
O -1.055 -0.760 -0.981
C 0.500 0.714 -0.008
C 1.721 1.215 -0.134
O 2.779 1.667 -0.225
C -0.406 1.110 1.127
C -0.615 -0.049 2.110
C -1.522 0.334 3.190
N -2.237 0.672 4.034
H 1.385 -1.488 -3.650
H 0.316 -2.371 -2.524
H -0.334 -1.035 -3.489
H 0.002 1.971 1.654
H -1.371 1.405 0.715
H -1.036 -0.903 1.581
H 0.336 -0.353 2.545

18
COC(=O)C(=C=O)CCC#N conformer 3, 2.33 kcal/mol
C 1.991 -2.042 -0.648
O 1.176 -0.872 -0.493
C 0.944 -0.533 0.790
O 1.366 -1.154 1.736
C 0.124 0.676 0.865
C -0.202 1.052 2.099
O -0.484 1.402 3.158
C -0.371 1.441 -0.334
C -1.531 0.742 -1.054
C -2.703 0.638 -0.186
N -3.603 0.585 0.537
H 2.078 -2.192 -1.718
H 2.968 -1.881 -0.200
H 1.517 -2.897 -0.174
H 0.451 1.555 -1.038
H -0.684 2.440 -0.032
H -1.809 1.298 -1.949
H -1.228 -0.258 -1.361

18
COC(=O)C(=C=O)CCC#N conformer 4, 2.67 kcal/mol
C -0.385 -2.305 -1.686
O -0.339 -1.211 -0.760
C -0.703 -0.029 -1.287
O -1.028 0.125 -2.440
C -0.652 1.027 -0.273
C -1.016 2.230 -0.703
O -1.334 3.283 -1.045
C -0.243 0.812 1.162
C 1.268 0.582 1.298
C 1.638 0.311 2.686
N 1.894 0.097 3.793
H 0.272 -2.112 -2.530
H -0.051 -3.171 -1.126
H -1.399 -2.447 -2.048
H -0.535 1.670 1.766
H -0.774 -0.054 1.554
H 1.817 1.458 0.952
H 1.569 -0.266 0.686

Clc1ccnc(C2CC2)c1

| conformer | shape | relative energy (kcal/mol) |
| --- | --- | --- |
| 1 | N5-C6-C7-C8 35° | 0.00 |
| 2 | N5-C6-C7-C8 144° | 1.74 |

18
Clc1ccnc(C2CC2)c1 conformer 1, 0.00 kcal/mol
Cl -1.879 -0.160 -3.669
C -1.268 0.305 -2.122
C -1.564 1.557 -1.607
C -1.042 1.865 -0.358
N -0.282 1.040 0.362
C -0.006 -0.165 -0.152
C 0.838 -1.072 0.653
C 0.714 -1.046 2.157
C 1.933 -0.482 1.508
C -0.483 -0.575 -1.399
H -2.176 2.260 -2.152
H -1.247 2.830 0.086
H 1.038 -2.031 0.197
H 0.001 -0.340 2.555
H 0.793 -1.990 2.673
H 2.857 -1.035 1.576
H 2.019 0.593 1.480
H -0.247 -1.554 -1.789

18
Clc1ccnc(C2CC2)c1 conformer 2, 1.74 kcal/mol
Cl 2.566 -0.953 -2.496
C 1.031 -0.949 -1.704
C 0.006 -1.757 -2.176
C -1.200 -1.706 -1.492
N -1.428 -0.936 -0.425
C -0.428 -0.163 0.014
C -0.730 0.672 1.197
C 0.332 0.934 2.237
C -0.115 2.043 1.341
C 0.828 -0.141 -0.602
H 0.143 -2.395 -3.034
H -2.030 -2.318 -1.820
H -1.742 0.547 1.548
H 0.017 0.950 3.269
H 1.306 0.500 2.064
H -0.736 2.820 1.758
H 0.554 2.365 0.557
H 1.627 0.487 -0.236